One bond to hydrogen stretched or pressed: computed positions (Å) and forces (kcal/mol/Å, ±0.2); atoms in the order of the SMILES, hydrogens last

molecule	bond	relaxed length (Å)	length (Å)	force on H, away from its neighbour (kcal/mol/Å)	energy above the relaxed shape (kcal/mol)
C=C/C=C/C=C/c1ccc(N)cc1	C12–H25	1.083	0.952	153.5	8.8
Br/C=C\C=C/Cc1ccccc1	C12–H23	1.083	1.299	-95.4	12.7
[N-]=[N+]=Cc1ccccc1	C9–H15	1.082	0.997	88.5	3.5
Cc1ccc(C[C@@H](CO)P(C)C)cc1	C6–H21	1.091	1.200	-60.2	3.6
CC(=O)OC/C(O)=C\C(C)(C)C	C5–H16	1.082	1.299	-97.2	12.9
C=CCC/C=C/N	C1–H8	1.079	0.949	155.1	8.9

C=C/C=C/C=C/c1ccc(N)cc1

26
positions, forces
C -2.511 5.062 -2.261 -0.1 0.6 -0.3
C -2.414 3.725 -2.243 -0.2 0.3 0.0
C -1.506 2.993 -1.388 -0.1 -1.0 0.0
C -1.423 1.647 -1.369 0.5 0.7 0.4
C -0.524 0.905 -0.520 -0.3 0.3 0.0
C -0.461 -0.441 -0.516 -0.3 -0.6 -0.5
C 0.407 -1.279 0.302 -0.3 -0.3 -0.3
C 1.340 -0.767 1.214 0.2 -0.3 0.2
C 2.139 -1.604 1.973 0.3 -0.5 0.4
C 2.037 -2.994 1.852 -1.0 4.4 -1.0
N 2.882 -3.833 2.578 -0.1 -0.7 0.1
C 1.117 -3.517 0.944 12.5 146.6 16.3
C 0.320 -2.670 0.188 0.8 2.6 1.0
H -1.894 5.675 -1.617 -0.2 -0.3 -0.2
H -3.206 5.567 -2.916 0.3 -0.2 0.3
H -3.046 3.136 -2.899 -0.1 0.0 -0.1
H -0.866 3.573 -0.731 0.2 0.2 0.2
H -2.066 1.072 -2.028 -0.2 -0.1 -0.2
H 0.115 1.486 0.137 0.0 0.1 -0.1
H -1.123 -0.978 -1.189 0.2 0.4 0.3
H 1.447 0.302 1.335 0.0 -0.1 0.0
H 2.855 -1.182 2.667 0.1 0.2 0.0
H 3.226 -3.433 3.435 0.1 -0.1 0.0
H 2.520 -4.760 2.727 0.4 0.1 0.1
H 1.040 -4.460 0.843 -12.9 -152.1 -16.6
H -0.392 -3.096 -0.507 0.1 -0.2 -0.1

Br/C=C\C=C/Cc1ccccc1

23
positions, forces
Br -5.094 -1.130 -1.507 0.2 -0.1 0.0
C -3.424 -1.993 -1.393 -0.4 0.0 0.1
C -2.251 -1.353 -1.348 -0.4 0.5 -0.2
C -2.061 0.084 -1.373 -0.6 0.2 0.2
C -0.875 0.713 -1.321 0.5 -0.3 0.1
C 0.479 0.078 -1.229 -1.0 -0.2 0.1
C 1.143 0.344 0.105 1.8 0.8 -7.5
C 0.473 0.056 1.294 0.8 0.3 1.9
C 1.084 0.277 2.523 -0.5 -0.2 -0.2
C 2.374 0.794 2.578 -1.2 -0.4 0.4
C 3.047 1.089 1.399 4.6 1.9 -4.7
C 2.432 0.864 0.171 41.8 18.4 -70.8
H -3.512 -3.066 -1.365 0.1 0.0 0.0
H -1.379 -1.991 -1.280 0.5 -0.4 0.0
H -2.959 0.685 -1.428 0.2 -0.2 0.0
H -0.880 1.796 -1.319 0.0 0.3 -0.1
H 1.115 0.478 -2.020 0.2 0.1 0.4
H 0.416 -0.997 -1.394 0.0 -0.3 0.1
H -0.536 -0.335 1.256 0.2 0.1 -0.5
H 0.552 0.048 3.436 0.0 0.0 0.0
H 2.849 0.970 3.533 0.2 0.1 -0.4
H 4.048 1.496 1.431 -0.4 -0.2 0.4
H 3.065 1.142 -0.929 -46.6 -20.5 80.7

[N-]=[N+]=Cc1ccccc1

15
positions, forces
N 0.161 2.917 2.507 0.2 -0.4 -0.9
N 0.381 2.506 1.467 -0.1 0.6 0.9
C 0.610 1.989 0.296 -0.2 0.3 -0.1
C 0.215 0.621 0.013 -1.4 -2.7 1.4
C -0.420 -0.189 0.962 0.5 1.6 0.3
C -0.774 -1.493 0.648 -0.1 -0.7 0.4
C -0.504 -2.017 -0.612 0.2 0.1 -1.0
C 0.125 -1.216 -1.561 -1.4 -1.6 2.1
C 0.480 0.089 -1.254 -37.9 -47.9 57.9
H 1.094 2.635 -0.415 0.1 0.1 0.1
H -0.636 0.201 1.949 -0.1 -0.4 -0.2
H -1.262 -2.105 1.394 0.1 0.2 -0.2
H -0.780 -3.033 -0.852 0.0 0.0 0.1
H 0.340 -1.610 -2.545 0.1 0.4 0.1
H 0.931 0.656 -1.939 40.0 50.3 -60.8

Cc1ccc(C[C@@H](CO)P(C)C)cc1

33
positions, forces
C 0.089 -2.490 4.463 -1.0 0.4 0.3
C -0.072 -2.005 3.049 0.5 -0.5 0.5
C -1.117 -1.150 2.703 0.0 0.4 -0.9
C -1.253 -0.678 1.402 0.1 0.3 1.0
C -0.350 -1.047 0.406 -2.3 0.4 0.0
C -0.478 -0.496 -0.987 -51.5 6.8 -10.8
C 0.232 0.858 -1.149 -2.5 0.4 -0.2
C 1.729 0.747 -0.859 0.1 -0.3 0.0
O 2.371 -0.219 -1.675 0.1 0.0 0.0
P 0.004 1.536 -2.863 -0.4 -0.1 -0.2
C -1.826 1.656 -2.947 0.0 0.2 -1.1
C 0.378 3.306 -2.548 -0.8 0.5 -0.1
C 0.693 -1.906 0.750 0.5 -0.4 -0.5
C 0.828 -2.378 2.053 -0.8 0.8 -0.6
H -0.879 -2.659 4.933 0.7 0.1 -0.3
H 0.652 -3.420 4.497 0.3 -0.3 0.0
H 0.623 -1.755 5.066 0.0 -0.2 0.0
H -1.836 -0.854 3.457 -0.2 0.0 0.1
H -2.077 -0.020 1.156 -0.1 -0.1 -0.2
H -0.061 -1.203 -1.704 -1.9 -0.1 -0.8
H -1.642 -0.364 -1.248 58.3 -7.3 13.1
H -0.199 1.573 -0.436 0.1 0.0 0.0
H 2.207 1.726 -0.969 -0.5 -0.4 -0.1
H 1.884 0.420 0.167 0.2 0.0 0.2
H 2.166 -0.008 -2.591 0.1 0.0 -0.1
H -2.268 0.681 -3.138 0.1 0.3 0.0
H -2.090 2.310 -3.779 0.2 -0.2 0.3
H -2.246 2.069 -2.028 -0.1 0.1 0.2
H 0.117 3.884 -3.434 0.2 -0.2 0.3
H 1.442 3.445 -2.365 0.5 -0.1 0.1
H -0.183 3.694 -1.696 0.0 -0.2 -0.2
H 1.409 -2.198 -0.008 -0.2 -0.1 0.0
H 1.644 -3.045 2.295 0.3 -0.4 0.1

CC(=O)OC/C(O)=C\C(C)(C)C

28
positions, forces
C 0.430 1.045 -4.096 0.6 -0.5 -0.5
C -0.583 0.783 -3.026 -1.0 0.3 -0.8
O -1.697 1.256 -2.996 -0.4 0.2 0.1
O -0.102 -0.044 -2.094 0.3 -3.7 4.7
C -1.022 -0.442 -1.044 35.3 -69.7 28.6
C -1.185 0.596 0.022 2.7 -3.9 1.2
O -2.077 1.594 -0.265 0.0 -1.1 -0.3
C -0.582 0.595 1.216 0.5 0.1 0.9
C 0.412 -0.394 1.797 0.2 0.3 -0.7
C -0.250 -1.740 2.109 0.5 0.0 1.5
C 0.917 0.198 3.116 -0.4 0.2 -0.1
C 1.629 -0.601 0.887 0.0 -0.3 0.4
H 1.306 1.512 -3.652 -0.1 -0.1 -0.1
H 0.002 1.697 -4.849 -0.1 0.0 0.2
H 0.747 0.105 -4.544 -0.3 0.6 0.4
H -0.501 -1.532 -0.566 -40.0 80.5 -37.0
H -1.986 -0.668 -1.498 1.4 -3.1 0.8
H -2.234 1.594 -1.219 -0.2 0.2 -0.7
H -0.858 1.425 1.858 0.0 0.1 0.1
H -1.098 -1.601 2.780 -0.1 -0.1 -0.1
H 0.465 -2.407 2.594 0.0 0.0 0.0
H -0.615 -2.237 1.211 -0.3 -0.5 0.7
H 1.638 -0.472 3.584 0.1 -0.2 0.2
H 1.403 1.159 2.947 0.1 0.1 -0.1
H 0.092 0.353 3.812 0.1 -0.1 -0.1
H 2.104 0.354 0.665 0.1 0.3 0.0
H 2.359 -1.239 1.388 0.3 -0.1 0.3
H 1.372 -1.071 -0.060 0.5 0.6 0.3

C=CCC/C=C/N

18
positions, forces
C 0.647 1.089 -3.144 -96.0 -25.6 113.3
C 0.770 0.021 -2.355 -2.5 0.7 2.2
C -0.124 -0.289 -1.197 0.4 0.4 -0.8
C 0.637 -0.294 0.134 0.1 -0.1 0.0
C -0.229 -0.672 1.293 -0.1 -0.1 0.3
C -0.525 0.166 2.290 -0.4 0.1 0.6
N -1.419 -0.084 3.337 0.3 0.5 -0.7
H 1.250 1.250 -3.859 98.6 26.3 -116.8
H -0.153 1.803 -2.993 -0.7 -1.1 1.7
H 1.586 -0.673 -2.534 0.0 0.2 -0.2
H -0.935 0.440 -1.148 0.3 -0.3 0.0
H -0.583 -1.271 -1.341 -0.2 -0.4 0.2
H 1.065 0.697 0.302 0.1 0.0 0.1
H 1.479 -0.988 0.049 0.0 0.0 0.0
H -0.662 -1.669 1.291 0.0 -0.1 0.0
H -0.108 1.165 2.296 0.0 0.1 0.0
H -1.626 -1.060 3.471 -0.1 -0.5 -0.1
H -1.156 0.348 4.207 0.1 0.1 0.3